Isomers, computed (gas phase, 298.15 K, from a machine-learned potential, ±0.9 kJ/mol)

**C13H22O2S**

isomer: ΔH relative to the lowest isomer listed (kJ/mol)
C1CCCC(S[C@H]2C[C@@H]3CCO[C@@H]3O2)CC1: 0
C1CCCC(S[C@H]2C[C@H]3CCO[C@H]3O2)CC1: 3
C1CCCC(S[C@H]2C[C@H]3CCO[C@@H]3O2)CC1: 80
C1CCCC(S[C@H]2C[C@@H]3CCO[C@H]3O2)CC1: 84

**C5H9BO5**

O=C(O)[C@H](CB(O)O)[C@H]1CO1: 0
O=C(O)[C@H](CB(O)O)[C@@H]1CO1: 7

**C10H9FO**

C/C(C=O)=C\c1ccc(F)cc1: 0
C/C(C=O)=C/c1ccc(F)cc1: 16